Tautomers, calculated (isolated molecules, 298.15 K, ±0.7 kcal/mol):

| tautomer A | tautomer B | ΔH (A to B) (kcal/mol) | ΔG (A to B) (kcal/mol) |
| --- | --- | --- | --- |
| N=C(O)c1cccc(C(=O)OCC(F)(F)F)c1 | NC(=O)c1cccc(C(=O)OCC(F)(F)F)c1 | -11.6 | -12.0 |